Calculated enthalpies of isomers (isolated molecules, 298.15 K):

C9H11NO (±0.5 kcal/mol):

| isomer | ΔH relative to the lowest isomer listed (kcal/mol) |
| --- | --- |
| OCc1ccncc1C1CC1 | 26.4 |
| CCc1ccncc1C(C)=O | 0.0 |

C16H24N2O2S (±0.3 kcal/mol):

| isomer | ΔH relative to the lowest isomer listed (kcal/mol) |
| --- | --- |
| O=C(Cc1ccns1)[C@]12CCNCC[C@@H]1CCCCOC2 | 3.0 |
| O=C(Cc1ccns1)[C@]12CCNCC[C@H]1CCCCOC2 | 0.0 |

C16H28F3N3O2 (±0.3 kcal/mol):

| isomer | ΔH relative to the lowest isomer listed (kcal/mol) |
| --- | --- |
| CC/C(=N/C1CCCC1)[C@]1(NO)CCCC[C@@]1(OCN)C(F)(F)F | 11.3 |
| CC/C(=N\C1CCCC1)[C@]1(NO)CCCC[C@]1(OCN)C(F)(F)F | 3.7 |
| CC/C(=N\C1CCCC1)[C@]1(NO)CCCC[C@@]1(OCN)C(F)(F)F | 0.0 |

C9H17NOS (±0.2 kcal/mol):

| isomer | ΔH relative to the lowest isomer listed (kcal/mol) |
| --- | --- |
| CC(=O)N[C@H]1CC[C@@H](C)C[C@@H]1S | 2.0 |
| CC(=O)N[C@H]1CC[C@@H](C)C[C@H]1S | 1.1 |
| CC(=O)N[C@H]1CC[C@H](C)C[C@@H]1S | 0.2 |
| CC(=O)N[C@H]1CC[C@H](C)C[C@H]1S | 0.0 |

C16H12N6O2 (±0.3 kcal/mol):

| isomer | ΔH relative to the lowest isomer listed (kcal/mol) |
| --- | --- |
| C(=N/c1cccc2cnc(COc3c[nH]cn3)cc12)/c1ncno1 | 1.9 |
| C(=N\c1cccc2cnc(COc3c[nH]cn3)cc12)/c1ncno1 | 0.0 |

C7H12N2O3 (±0.2 kcal/mol):

| isomer | ΔH relative to the lowest isomer listed (kcal/mol) |
| --- | --- |
| CN(C)C/C=C\C(=O)C[N+](=O)[O-] | 0.7 |
| CN(C)C/C=C/C(=O)C[N+](=O)[O-] | 0.0 |